# Effects of one substituent (computed, gas phase, 298.15 K, ±2 kJ/mol)

## Bond dissociation enthalpy

substituent	molecule	product	bond dissociation enthalpy (kJ/mol)
carbamoyl	CC(C)C(N)C(=O)NCC(N)=O	CC(C)[CH]C(=O)NCC(N)=O + [NH2]	346
mercapto	CC(C)C(N)C(=O)NCS	CC(C)[CH]C(=O)NCS + [NH2]	346
cyclopropyl	CC(C)C(N)C(=O)NCC1CC1	CC(C)[CH]C(=O)NCC1CC1 + [NH2]	346
aminomethyl	CC(C)C(N)C(=O)NCCN	CC(C)[CH]C(=O)NCCN + [NH2]	344
amino	CC(C)C(N)C(=O)NCN	CC(C)[CH]C(=O)NCN + [NH2]	346
nitro	CC(C)C(N)C(=O)NC[N+](=O)[O-]	CC(C)[CH]C(=O)NC[N+](=O)[O-] + [NH2]	349
acetoxy	CC(=O)OCNC(=O)C(N)C(C)C	CC(=O)OCNC(=O)[CH]C(C)C + [NH2]	344
bromo	CC(C)C(N)C(=O)NCBr	CC(C)[CH]C(=O)NCBr + [NH2]	346
methylthio	CSCNC(=O)C(N)C(C)C	CSCNC(=O)[CH]C(C)C + [NH2]	346
cyano	CC(C)C(N)C(=O)NCC#N	CC(C)[CH]C(=O)NCC#N + [NH2]	349
hydroxy	CC(C)C(N)C(=O)NCO	CC(C)[CH]C(=O)NCO + [NH2]	345
H	CNC(=O)C(N)C(C)C	CNC(=O)[CH]C(C)C + [NH2]	347

substituent	molecule	product	bond dissociation enthalpy (kJ/mol)
2-furyl	CP(C)CC(N)(O)c1ccco1	CP(C)CC(N)([O])c1ccco1 + [H]	443
H	CP(C)CC(N)O	CP(C)CC(N)[O] + [H]	446
isopropenyl	C=C(C)C(N)(O)CP(C)C	C=C(C)C(N)([O])CP(C)C + [H]	445
4-cyanophenyl	CP(C)CC(N)(O)c1ccc(C#N)cc1	CP(C)CC(N)([O])c1ccc(C#N)cc1 + [H]	448
hydroxy	CP(C)CC(N)(O)O	CP(C)CC(N)([O])O + [H]	449
nitro	CP(C)CC(N)(O)[N+](=O)[O-]	CP(C)CC(N)([O])[N+](=O)[O-] + [H]	454

## Hydrolysis of the C(=O)-O bond with O

substituent	molecule	product	reaction enthalpy (kJ/mol)
ethynyl	C#CCOC(=O)C(N)C(C)(C)C	C#CCO + CC(C)(C)C(N)C(=O)O	16
vinyl	C=CCOC(=O)C(N)C(C)(C)C	C=CCO + CC(C)(C)C(N)C(=O)O	19
dimethylamino	CN(C)COC(=O)C(N)C(C)(C)C	CC(C)(C)C(N)C(=O)O + CN(C)CO	20
trifluoromethyl	CC(C)(C)C(N)C(=O)OCC(F)(F)F	CC(C)(C)C(N)C(=O)O + OCC(F)(F)F	9
methylthio	CSCOC(=O)C(N)C(C)(C)C	CC(C)(C)C(N)C(=O)O + CSCO	10
carboxy	CC(C)(C)C(N)C(=O)OCC(=O)O	CC(C)(C)C(N)C(=O)O + O=C(O)CO	8
isopropyl	CC(C)COC(=O)C(N)C(C)(C)C	CC(C)(C)C(N)C(=O)O + CC(C)CO	23
aminomethyl	CC(C)(C)C(N)C(=O)OCCN	CC(C)(C)C(N)C(=O)O + NCCO	15
fluoro	CC(C)(C)C(N)C(=O)OCF	CC(C)(C)C(N)C(=O)O + OCF	1
phenyl	CC(C)(C)C(N)C(=O)OCc1ccccc1	CC(C)(C)C(N)C(=O)O + OCc1ccccc1	24
formyl	CC(C)(C)C(N)C(=O)OCC=O	CC(C)(C)C(N)C(=O)O + O=CCO	6
mercapto	CC(C)(C)C(N)C(=O)OCS	CC(C)(C)C(N)C(=O)O + OCS	15